Effects of one substituent, calculated (gas phase, 298.15 K, machine-learned potential, ±0.5 kcal/mol)

Bond dissociation enthalpy

substituent,molecule,product,bond dissociation enthalpy (kcal/mol)
amino,COC(=O)c1cccc(CN)c1,COC(=O)c1c[c]cc(CN)c1 + [H],112.6
methoxymethyl,COCCc1cccc(C(=O)OC)c1,COCCc1c[c]cc(C(=O)OC)c1 + [H],112.7
aminomethyl,COC(=O)c1cccc(CCN)c1,COC(=O)c1c[c]cc(CCN)c1 + [H],112.8
H,COC(=O)c1cccc(C)c1,COC(=O)c1c[c]cc(C)c1 + [H],112.8
hydroxy,COC(=O)c1cccc(CO)c1,COC(=O)c1c[c]cc(CO)c1 + [H],112.8
propargyl,C#CCCc1cccc(C(=O)OC)c1,C#CCCc1c[c]cc(C(=O)OC)c1 + [H],112.8
chloromethyl,COC(=O)c1cccc(CCCl)c1,COC(=O)c1c[c]cc(CCCl)c1 + [H],113.0
chloro,COC(=O)c1cccc(CCl)c1,COC(=O)c1c[c]cc(CCl)c1 + [H],113.1

substituent,molecule,product,bond dissociation enthalpy (kcal/mol)
vinyl,C=CC(NC(F)F)C(=O)O,C=C[CH]C(=O)O + [NH]C(F)F,70.0
phenyl,O=C(O)C(NC(F)F)c1ccccc1,O=C(O)[CH]c1ccccc1 + [NH]C(F)F,73.2
silyl,O=C(O)C([SiH3])NC(F)F,O=C(O)[CH][SiH3] + [NH]C(F)F,82.2
chloro,O=C(O)C(Cl)NC(F)F,O=C(O)[CH]Cl + [NH]C(F)F,82.7
trimethylsilyl,C[Si](C)(C)C(NC(F)F)C(=O)O,C[Si](C)(C)[CH]C(=O)O + [NH]C(F)F,83.2
2-oxopropyl,CC(=O)CC(NC(F)F)C(=O)O,CC(=O)C[CH]C(=O)O + [NH]C(F)F,84.4
benzyl,O=C(O)C(Cc1ccccc1)NC(F)F,O=C(O)[CH]Cc1ccccc1 + [NH]C(F)F,84.4
H,O=C(O)CNC(F)F,[CH2]C(=O)O + [NH]C(F)F,85.5

Proton affinity

substituent,molecule,product,proton affinity (kcal/mol)
nitro,COC(=O)c1cccnc1[N+](=O)[O-],COC(=O)c1ccc[nH+]c1[N+](=O)[O-],205.9
peroxycarboxy,COC(=O)c1cccnc1C(=O)OO,COC(=O)c1ccc[nH+]c1C(=O)OO,212.9
methylsulfonyl,COC(=O)c1cccnc1S(C)(=O)=O,COC(=O)c1ccc[nH+]c1S(C)(=O)=O,218.1
azido,COC(=O)c1cccnc1N=[N+]=[N-],COC(=O)c1ccc[nH+]c1N=[N+]=[N-],218.3
carboxy,COC(=O)c1cccnc1C(=O)O,COC(=O)c1ccc[nH+]c1C(=O)O,218.6
H,COC(=O)c1cccnc1 (3-methoxycarbonylpyridine),COC(=O)c1ccc[nH+]c1,220.6
methoxycarbonyl,COC(=O)c1cccnc1C(=O)OC,COC(=O)c1ccc[nH+]c1C(=O)OC,222.4
vinyl,C=Cc1ncccc1C(=O)OC,C=Cc1[nH+]cccc1C(=O)OC,224.9
methylperoxy,COOc1ncccc1C(=O)OC,COOc1[nH+]cccc1C(=O)OC,225.1
methyl,COC(=O)c1cccnc1C,COC(=O)c1ccc[nH+]c1C,225.4
amino,COC(=O)c1cccnc1N,COC(=O)c1ccc[nH+]c1N,226.0
tert-butyl,COC(=O)c1cccnc1C(C)(C)C,COC(=O)c1ccc[nH+]c1C(C)(C)C,228.5
dimethylamino,COC(=O)c1cccnc1N(C)C,COC(=O)c1ccc[nH+]c1N(C)C,230.4